Computed vibrations (isolated molecules, harmonic)

**C[C@@H](CNO)c1cccc(/C=N\O)c1, C10H14N2O2**

Frequencies (harmonic, cm-1): 16, 37, 52, 102, 123, 163, 172, 226, 231, 256, 291, 319, 334, 389, 401, 447, 452, 480, 518, 559, 575, 660, 705, 714, 775, 811, 852, 887, 910, 919, 927, 930, 945, 967, 997, 1016, 1043, 1063, 1103, 1126, 1135, 1164, 1184, 1194, 1254, 1275, 1309, 1318, 1351, 1358, 1365, 1384, 1398, 1405, 1416, 1472, 1481, 1501, 1506, 1507, 1520, 1630, 1647, 1692, 3034, 3036, 3069, 3093, 3110, 3120, 3162, 3175, 3183, 3201, 3255, 3459, 3839, 3840
Zero-point energy: 6.356 eV
Entropy at 298.15 K (vibrations below 60 cm^-1 counted as 60): 490.7 J/(mol K)
Rotational constants (GHz): 0.989, 0.438, 0.368

**CS[C@@H]1CCC=C[C@@H]1C=O, C8H12OS**

Frequencies (harmonic, cm-1): 69, 97, 105, 149, 173, 206, 248, 267, 302, 372, 415, 448, 490, 599, 691, 720, 743, 802, 875, 909, 922, 969, 984, 996, 1000, 1015, 1032, 1082, 1092, 1133, 1172, 1215, 1244, 1274, 1287, 1337, 1347, 1362, 1376, 1387, 1416, 1422, 1478, 1484, 1496, 1503, 1696, 1769, 2948, 3024, 3029, 3042, 3045, 3067, 3072, 3094, 3131, 3147, 3159, 3180
Zero-point energy: 5.028 eV
Entropy at 298.15 K (vibrations below 60 cm^-1 counted as 60): 421.2 J/(mol K)
Rotational constants (GHz): 1.589, 0.979, 0.702